Electron affinities of radicals, calculated (isolated molecules, 298.15 K, machine-learned potential, ±0.5 kcal/mol)

radical                 anion                    electron affinity (kcal/mol)
[CH2]C(=O)NCC(=O)OCC=O  [CH2-]C(=O)NCC(=O)OCC=O  46.3
CC(=O)[N]CC(=O)OCC=O    CC(=O)[N-]CC(=O)OCC=O    76.4
CC(=O)N[CH]C(=O)OCC=O   CC(=O)N[CH-]C(=O)OCC=O   47.4
CC(=O)NCC(=O)O[CH]C=O   CC(=O)NCC(=O)O[CH-]C=O   52.5